Conformers (computed, gas phase, atoms numbered as in the SMILES, hydrogens last, ±0.004 eV)

**CC(=O)O/N=C\C(N)=O**

conformer,shape,energy above the lowest (eV)
1,C1-C2-O4-N5 1°; C2-O4-N5-C6 -179°; N5-C6-C7-N8 0°; C6-C7-N8-H14 -180°,0.000
2,C1-C2-O4-N5 179°; C2-O4-N5-C6 179°; N5-C6-C7-N8 0°; C6-C7-N8-H14 180°,0.080
3,C1-C2-O4-N5 164°; C2-O4-N5-C6 97°; N5-C6-C7-N8 -70°; C6-C7-N8-H14 -178°; hydrogen bond N8-H···O3 2.14 Å,0.129

**CC(=O)O/N=C/[C@H]1CO1**

conformer,shape,energy above the lowest (eV)
1,C1-C2-O4-N5 1°; C2-O4-N5-C6 -179°; N5-C6-C7-C8 151°,0.000
2,C1-C2-O4-N5 -179°; C2-O4-N5-C6 180°; N5-C6-C7-C8 28°,0.084
3,C1-C2-O4-N5 -180°; C2-O4-N5-C6 179°; N5-C6-C7-C8 78°,0.133

**CC(=O)O/N=C\[C@H]1CO1**

conformer,shape,energy above the lowest (eV)
1,C1-C2-O4-N5 0°; C2-O4-N5-C6 178°; N5-C6-C7-C8 136°,0.000
2,C1-C2-O4-N5 179°; C2-O4-N5-C6 177°; N5-C6-C7-C8 135°,0.033
3,C1-C2-O4-N5 -177°; C2-O4-N5-C6 -178°; N5-C6-C7-C8 131°,0.034
4,C1-C2-O4-N5 5°; C2-O4-N5-C6 -178°; N5-C6-C7-C8 -29°,0.170